# Computed bonds broken and formed (gas phase, 298.15 K, bond dissociation enthalpies in kJ/mol, machine-learned potential, ±2 kJ/mol)

C[N+](C)([O-])CCCC#N + ammonia, N -> C[N+](C)([O-])CCCN + hydrogen cyanide, C#N; broken C-C in C[N+](C)([O-])CCCC#N 510.1, N-H in ammonia, N 448.6; formed C-N in C[N+](C)([O-])CCCN 367.5, C-H in hydrogen cyanide, C#N 528.3; ΔH 958.7 - 895.8 = 62.9 kJ/mol